Acidities (computed, gas phase, 298.15 K, ±2 kJ/mol):

Cc1ccc(S(C)(=O)=O)nc1

ion formed                  atom  deprotonation enthalpy (kJ/mol)
[CH2-]S(=O)(=O)c1ccc(C)cn1  C     1527

Cc1ccc(S)nc1

ion formed       atom  deprotonation enthalpy (kJ/mol)
Cc1ccc([S-])nc1  S     1428